Relaxed molecules, calculated positions (Å). Atoms in the order of the SMILES, hydrogens last

atom x y z
F1 3.92 0.68 3.23
C2 3.77 1.43 2.13
F3 4.77 1.13 1.30
F4 3.95 2.70 2.50
C5 2.43 1.23 1.50
C6 2.27 1.47 0.14
C7 1.01 1.33 -0.44
C8 -0.09 0.96 0.33
C9 -1.42 0.78 -0.38
S10 -2.89 1.04 0.68
C11 -1.58 -0.59 -1.00
C12 -1.24 -1.74 -0.31
C13 -1.43 -2.99 -0.89
C14 -1.96 -3.10 -2.17
C15 -2.30 -1.94 -2.87
C16 -2.11 -0.70 -2.29
C17 0.08 0.72 1.69
C18 1.34 0.85 2.27
H19 3.11 1.76 -0.47
H20 0.89 1.51 -1.50
H21 -1.47 1.52 -1.18
H22 -2.57 2.28 1.08
H23 -0.82 -1.67 0.69
H24 -1.16 -3.88 -0.34
H25 -2.10 -4.07 -2.62
H26 -2.71 -2.01 -3.87
H27 -2.39 0.20 -2.83
H28 -0.77 0.44 2.30
H29 1.47 0.67 3.33

Bonds of each atom but hydrogen, with their lengths:
F1: C2 1.34
C2: F1 1.34, F3 1.33, F4 1.33, C5 1.49
F3: C2 1.33
F4: C2 1.33
C5: C2 1.49, C6 1.39, C18 1.39
C6: C5 1.39, C7 1.39, H19 1.08
C7: C6 1.39, C8 1.39, H20 1.08
C8: C7 1.39, C9 1.52, C17 1.39
C9: C8 1.52, S10 1.83, C11 1.51, H21 1.09
S10: C9 1.83, H22 1.34
C11: C9 1.51, C12 1.38, C16 1.40
C12: C11 1.38, C13 1.39, H23 1.09
C13: C12 1.39, C14 1.39, H24 1.08
C14: C13 1.39, C15 1.40, H25 1.08
C15: C14 1.40, C16 1.38, H26 1.08
C16: C11 1.40, C15 1.38, H27 1.09
C17: C8 1.39, C18 1.39, H28 1.08
C18: C5 1.39, C17 1.39, H29 1.08

Aromatic bonds: C5:C6, C5:C18, C6:C7, C7:C8, C8:C17, C11:C12, C11:C16, C12:C13, C13:C14, C14:C15, C15:C16, C17:C18

SMILES: FC(F)(F)c1ccc([C@H](S)c2ccccc2)cc1

atom x y z
O1 3.08 -0.10 0.52
N2 2.15 -0.34 -0.23
O3 1.92 -1.42 -0.75
C4 1.24 0.78 -0.50
C5 0.34 0.69 -1.69
C6 -0.26 0.55 -0.32
C7 -0.80 -0.74 0.15
C8 -1.59 -0.86 1.22
S9 -1.98 0.47 2.29
H10 1.67 1.70 -0.17
H11 0.17 1.60 -2.24
H12 0.42 -0.22 -2.27
H13 -0.75 1.42 0.08
H14 -0.55 -1.63 -0.42
H15 -1.97 -1.83 1.51
H16 -3.08 -0.07 2.81

Bonds of each atom but hydrogen, with their lengths:
O1: N2 1.22
N2: O1 1.22, O3 1.22, C4 1.47
O3: N2 1.22
C4: N2 1.47, C5 1.49, C6 1.53, H10 1.07
C5: C4 1.49, C6 1.50, H11 1.08, H12 1.08
C6: C4 1.53, C5 1.50, C7 1.48, H13 1.08
C7: C6 1.48, C8 1.34, H14 1.09
C8: C7 1.34, S9 1.75, H15 1.08
S9: C8 1.75, H16 1.33

Double bonds: O1=N2, C7=C8

SMILES: O=[N+]([O-])[C@H]1C[C@H]1/C=C\S

atom x y z
N1 -0.88 -0.45 1.34
C2 -0.05 -0.63 0.19
N3 0.29 0.60 -0.51
C4 0.88 1.03 -1.45
S5 1.63 1.70 -2.67
H6 -0.44 0.15 2.02
H7 -1.76 -0.02 1.08
H8 0.88 -1.10 0.50
H9 -0.55 -1.28 -0.52

Bonds of each atom but hydrogen, with their lengths:
N1: C2 1.43, H6 1.01, H7 1.01
C2: N1 1.43, N3 1.46, H8 1.09, H9 1.08
N3: C2 1.46, C4 1.19
C4: N3 1.19, S5 1.58
S5: C4 1.58

Double bonds: N3=C4, C4=S5

SMILES: NCN=C=S

atom x y z
C1 2.04 1.09 0.50
C2 0.78 1.31 1.33
C3 1.03 0.94 2.79
C4 -0.44 0.54 0.76
C5 -0.21 -0.94 0.69
C6 -0.28 -1.66 -0.42
C7 -0.61 -1.08 -1.76
C8 -1.76 -1.83 -2.40
F9 -1.48 -3.13 -2.54
F10 -2.03 -1.35 -3.63
F11 -2.89 -1.74 -1.69
C12 -0.90 0.39 -1.70
C13 -0.83 1.10 -0.58
H14 2.87 1.68 0.89
H15 1.88 1.37 -0.54
H16 2.34 0.04 0.52
H17 0.52 2.37 1.29
H18 1.36 -0.09 2.89
H19 1.82 1.58 3.21
H20 0.13 1.07 3.39
H21 -1.26 0.73 1.45
H22 0.02 -1.44 1.62
H23 -0.11 -2.73 -0.38
H24 0.23 -1.25 -2.45
H25 -1.19 0.87 -2.63
H26 -1.05 2.16 -0.61

Bonds of each atom but hydrogen, with their lengths:
C1: C2 1.52, H14 1.09, H15 1.09, H16 1.09
C2: C1 1.52, C3 1.53, C4 1.55, H17 1.09
C3: C2 1.53, H18 1.09, H19 1.10, H20 1.09
C4: C2 1.55, C5 1.50, C13 1.50, H21 1.09
C5: C4 1.50, C6 1.32, H22 1.08
C6: C5 1.32, C7 1.50, H23 1.08
C7: C6 1.50, C8 1.51, C12 1.50, H24 1.10
C8: C7 1.51, F9 1.34, F10 1.35, F11 1.34
F9: C8 1.34
F10: C8 1.35
F11: C8 1.34
C12: C7 1.50, C13 1.33, H25 1.09
C13: C4 1.50, C12 1.33, H26 1.08

Double bonds: C5=C6, C12=C13

SMILES: CC(C)[C@@H]1C=C[C@@H](C(F)(F)F)C=C1

atom x y z
N1 -2.06 -3.68 0.93
C2 -1.79 -2.76 1.57
C3 -1.45 -1.56 2.36
O4 -2.62 -0.96 2.89
C5 -0.63 -0.58 1.57
C6 -0.33 -0.71 0.27
C7 0.42 0.24 -0.55
C8 0.60 -0.05 -1.90
C9 1.30 0.81 -2.74
C10 1.82 1.97 -2.20
F11 2.50 2.81 -3.00
C12 1.67 2.29 -0.86
C13 0.97 1.42 -0.04
H14 -0.89 -1.89 3.24
H15 -3.11 -0.58 2.15
H16 -0.32 0.29 2.14
H17 -0.67 -1.60 -0.25
H18 0.18 -0.96 -2.31
H19 1.44 0.60 -3.79
H20 2.10 3.21 -0.48
H21 0.86 1.67 1.00

Bonds of each atom but hydrogen, with their lengths:
N1: C2 1.15
C2: N1 1.15, C3 1.48
C3: C2 1.48, O4 1.42, C5 1.50, H14 1.09
O4: C3 1.42, H15 0.97
C5: C3 1.50, C6 1.34, H16 1.09
C6: C5 1.34, C7 1.46, H17 1.09
C7: C6 1.46, C8 1.39, C13 1.40
C8: C7 1.39, C9 1.39, H18 1.08
C9: C8 1.39, C10 1.38, H19 1.08
C10: C9 1.38, F11 1.34, C12 1.39
F11: C10 1.34
C12: C10 1.39, C13 1.39, H20 1.08
C13: C7 1.40, C12 1.39, H21 1.08

Double bond: C5=C6
Triple bond: N1#C2
Aromatic bonds: C7:C8, C7:C13, C8:C9, C9:C10, C10:C12, C12:C13

SMILES: N#C[C@H](O)/C=C/c1ccc(F)cc1

atom x y z
C1 0.51 4.43 0.12
P2 -0.19 2.77 0.47
C3 -1.27 2.60 -1.01
C4 1.20 1.74 -0.06
C5 2.22 1.31 0.97
C6 1.25 0.29 0.42
C7 1.76 -0.73 -0.51
C8 1.20 -1.93 -0.77
C9 -0.06 -2.46 -0.23
C10 -1.20 -1.67 -0.06
C11 -2.37 -2.21 0.46
C12 -2.43 -3.55 0.79
C13 -1.32 -4.36 0.60
C14 -0.15 -3.82 0.08
H15 1.31 4.64 0.83
H16 -0.26 5.18 0.25
H17 0.90 4.49 -0.89
H18 -1.68 1.59 -1.05
H19 -2.11 3.29 -0.93
H20 -0.73 2.80 -1.93
H21 1.58 1.90 -1.06
H22 3.25 1.24 0.65
H23 2.07 1.63 1.99
H24 0.46 -0.01 1.09
H25 2.69 -0.49 -1.01
H26 1.75 -2.59 -1.43
H27 -1.16 -0.62 -0.34
H28 -3.24 -1.57 0.59
H29 -3.34 -3.97 1.19
H30 -1.36 -5.41 0.85
H31 0.72 -4.45 -0.07

Bonds of each atom but hydrogen, with their lengths:
C1: P2 1.84, H15 1.09, H16 1.08, H17 1.08
P2: C1 1.84, C3 1.84, C4 1.81
C3: P2 1.84, H18 1.09, H19 1.09, H20 1.09
C4: P2 1.81, C5 1.51, C6 1.53, H21 1.08
C5: C4 1.51, C6 1.51, H22 1.08, H23 1.08
C6: C4 1.53, C5 1.51, C7 1.47, H24 1.08
C7: C6 1.47, C8 1.35, H25 1.08
C8: C7 1.35, C9 1.47, H26 1.08
C9: C8 1.47, C10 1.40, C14 1.40
C10: C9 1.40, C11 1.39, H27 1.09
C11: C10 1.39, C12 1.38, H28 1.09
C12: C11 1.38, C13 1.39, H29 1.08
C13: C12 1.39, C14 1.39, H30 1.08
C14: C9 1.40, C13 1.39, H31 1.08

Double bond: C7=C8
Aromatic bonds: C9:C10, C9:C14, C10:C11, C11:C12, C12:C13, C13:C14

SMILES: CP(C)[C@H]1C[C@@H]1/C=C\c1ccccc1

atom x y z
C1 1.03 2.30 1.94
S2 -0.26 1.14 1.63
O3 -0.44 0.32 2.79
O4 -1.38 1.84 1.07
C5 0.46 0.08 0.35
O6 1.00 0.89 -0.65
C7 -0.65 -0.84 -0.14
C8 -0.15 -1.75 -1.22
C9 -0.93 -1.99 -2.43
O10 0.19 -1.10 -2.45
H11 1.90 1.77 2.32
H12 0.63 2.98 2.70
H13 1.25 2.83 1.02
H14 1.24 -0.49 0.86
H15 0.69 0.57 -1.50
H16 -1.03 -1.42 0.70
H17 -1.46 -0.22 -0.53
H18 0.58 -2.50 -0.92
H19 -1.89 -1.51 -2.53
H20 -0.78 -2.90 -2.99

Bonds of each atom but hydrogen, with their lengths:
C1: S2 1.76, H11 1.09, H12 1.10, H13 1.08
S2: C1 1.76, O3 1.43, O4 1.43, C5 1.81
O3: S2 1.43
O4: S2 1.43
C5: S2 1.81, O6 1.40, C7 1.52, H14 1.09
O6: C5 1.40, H15 0.96
C7: C5 1.52, C8 1.50, H16 1.09, H17 1.09
C8: C7 1.50, C9 1.46, O10 1.43, H18 1.09
C9: C8 1.46, O10 1.43, H19 1.08, H20 1.08
O10: C8 1.43, C9 1.43

Double bonds: S2=O3, S2=O4

SMILES: CS(=O)(=O)[C@H](O)C[C@H]1CO1

atom x y z
N1 -2.50 -1.88 -1.38
C2 -1.66 -1.10 -1.20
C3 -0.58 -0.13 -0.94
O4 -0.28 0.70 -1.76
C5 0.11 -0.31 0.39
C6 1.05 0.83 0.69
F7 0.34 1.95 0.96
F8 1.76 0.52 1.81
H9 -0.63 -0.39 1.18
H10 0.66 -1.25 0.36
H11 1.75 1.06 -0.11

Bonds of each atom but hydrogen, with their lengths:
N1: C2 1.16
C2: N1 1.16, C3 1.47
C3: C2 1.47, O4 1.20, C5 1.51
O4: C3 1.20
C5: C3 1.51, C6 1.51, H9 1.09, H10 1.09
C6: C5 1.51, F7 1.35, F8 1.36, H11 1.09
F7: C6 1.35
F8: C6 1.36

Double bond: C3=O4
Triple bond: N1#C2

SMILES: N#CC(=O)CC(F)F